Heats of reaction, calculated (isolated molecules, 298.15 K, machine-learned potential, ±3 kJ/mol):

reaction	type	heat of reaction (kJ/mol)
CC(C)(C)C1COC(P(C)(C)=O)C1 + chlorine, ClCl = CC(C)(C)C1COC(P(C)(C)=O)C1Cl + hydrogen chloride, Cl	chlorination of a saturated carbon	-116.7
CC(C)(C)C1COC(P(C)(C)=O)C1 + methane, C = ethane, CC + CC(C)C1COC(P(C)(C)=O)C1	exchange of groups with methane	14.8
CC(C)(C)C1COC(P(C)(C)=O)C1 + chlorine, ClCl = CC(C)(C)C1COC(Cl)(P(C)(C)=O)C1 + hydrogen chloride, Cl	chlorination of a saturated carbon	-146.1
CC(C)C(N)C(=O)OCCO + chlorine, ClCl = CC(CCl)C(N)C(=O)OCCO + hydrogen chloride, Cl	chlorination of a saturated carbon	-119.3
CC(C)C(N)C(=O)OCCO + methane, C = isobutane, CC(C)C + NCC(=O)OCCO	exchange of groups with methane	19.4
CC(C)C(N)C(=O)OCCO = C=COC(=O)C(N)C(C)C + water, O	loss of water	37.1
CC(C)C(N)C(=O)OCCO + water, O = CC(C)C(N)C(=O)O + ethylene glycol, OCCO	hydrolysis of the C(=O)-O bond	15.8
CC(C)C(N)C(=O)OCCO + methane, C = CCOC(=O)C(N)C(C)C + methanol, CO	exchange of groups with methane	23.0
CC(C)C(N)C(=O)OCCO = CC(C)C(N)C(=O)OCC=O + hydrogen, [H][H]	loss of hydrogen from the alcohol	83.8
CC(C)C(N)C(=O)OCCO + chlorine, ClCl = CC(C)C(N)C(=O)OC(Cl)CO + hydrogen chloride, Cl	chlorination of a saturated carbon	-125.3